Electron affinities of radicals, calculated (gas phase, 298.15 K, ±0.6 kcal/mol):

| radical | anion | electron affinity (kcal/mol) |
| --- | --- | --- |
| CC(=O)Nc1cccc(NC[NH])c1 | CC(=O)Nc1cccc(NC[NH-])c1 | 34.1 |
| CC(=O)Nc1cccc(N[CH]S(C)(=O)=O)c1 | CC(=O)Nc1cccc(N[CH-]S(C)(=O)=O)c1 | 45.1 |
| [CH2]C(=O)Nc1cccc(NCN)c1 | [CH2-]C(=O)Nc1cccc(NCN)c1 | 47.3 |
| CC(=O)Nc1cccc([N]CN)c1 | CC(=O)Nc1cccc([N-]CN)c1 | 47.9 |
| [CH2]C(=O)Nc1cccc(NCO)c1 | [CH2-]C(=O)Nc1cccc(NCO)c1 | 48.7 |
| CC(=O)Nc1cccc([N]CO)c1 | CC(=O)Nc1cccc([N-]CO)c1 | 50.1 |
| [CH2]C(=O)Nc1cccc(NCS(C)(=O)=O)c1 | [CH2-]C(=O)Nc1cccc(NCS(C)(=O)=O)c1 | 56.1 |
| CC(=O)Nc1cccc(NC[O])c1 | CC(=O)Nc1cccc(NC[O-])c1 | 58.9 |
| CC(=O)Nc1cccc([N]CS(C)(=O)=O)c1 | CC(=O)Nc1cccc([N-]CS(C)(=O)=O)c1 | 59.0 |
| [CH2]S(=O)(=O)CNc1cccc(NC(C)=O)c1 | [CH2-]S(=O)(=O)CNc1cccc(NC(C)=O)c1 | 59.5 |
| CC(=O)[N]c1cccc(NCN)c1 | CC(=O)[N-]c1cccc(NCN)c1 | 61.6 |
| CC(=O)[N]c1cccc(NCO)c1 | CC(=O)[N-]c1cccc(NCO)c1 | 64.5 |
| CC(=O)[N]c1cccc(NCS(C)(=O)=O)c1 | CC(=O)[N-]c1cccc(NCS(C)(=O)=O)c1 | 67.3 |